## Conformers (computed, isolated molecules, atoms numbered as in the SMILES, hydrogens last, machine-learned potential, ±0.004 eV)

### CS(=O)(=O)CC[C@H](Cl)CN

{"conformer": "1", "shape": "C1-S2-C5-C6 -180°; S2-C5-C6-C7 -78°; C5-C6-C7-Cl8 -64°; C6-C7-C9-N10 56°; C7-C9-N10-H21 -172°", "energy_above_the_lowest_ev": 0.000}
{"conformer": "2", "shape": "C1-S2-C5-C6 -173°; S2-C5-C6-C7 -73°; C5-C6-C7-Cl8 -62°; C6-C7-C9-N10 -178°; C7-C9-N10-H21 -56°", "energy_above_the_lowest_ev": 0.003}
{"conformer": "3", "shape": "C1-S2-C5-C6 -178°; S2-C5-C6-C7 -174°; C5-C6-C7-Cl8 -60°; C6-C7-C9-N10 -173°; C7-C9-N10-H21 -67°", "energy_above_the_lowest_ev": 0.016}
{"conformer": "4", "shape": "C1-S2-C5-C6 -74°; S2-C5-C6-C7 -80°; C5-C6-C7-Cl8 -67°; C6-C7-C9-N10 55°; C7-C9-N10-H21 -174°", "energy_above_the_lowest_ev": 0.030}
{"conformer": "5", "shape": "C1-S2-C5-C6 66°; S2-C5-C6-C7 173°; C5-C6-C7-Cl8 177°; C6-C7-C9-N10 50°; C7-C9-N10-H21 -177°", "energy_above_the_lowest_ev": 0.035}

### CS(=O)(=O)CC[C@H](Cl)c1ccc(C(F)(F)F)cc1

{"conformer": "1", "shape": "C1-S2-C5-C6 174°; S2-C5-C6-C7 72°; C5-C6-C7-Cl8 180°; C6-C7-C9-C10 -110°; C11-C12-C13-F14 -147°", "energy_above_the_lowest_ev": 0.000}
{"conformer": "2", "shape": "C1-S2-C5-C6 176°; S2-C5-C6-C7 73°; C5-C6-C7-Cl8 179°; C6-C7-C9-C10 -110°; C11-C12-C13-F14 -32°", "energy_above_the_lowest_ev": 0.001}
{"conformer": "3", "shape": "C1-S2-C5-C6 -180°; S2-C5-C6-C7 -77°; C5-C6-C7-Cl8 -63°; C6-C7-C9-C10 -102°; C11-C12-C13-F14 145°", "energy_above_the_lowest_ev": 0.024}
{"conformer": "4", "shape": "C1-S2-C5-C6 64°; S2-C5-C6-C7 69°; C5-C6-C7-Cl8 -179°; C6-C7-C9-C10 70°; C11-C12-C13-F14 -40°", "energy_above_the_lowest_ev": 0.026}
{"conformer": "5", "shape": "C1-S2-C5-C6 -74°; S2-C5-C6-C7 -80°; C5-C6-C7-Cl8 -67°; C6-C7-C9-C10 -104°; C11-C12-C13-F14 -86°", "energy_above_the_lowest_ev": 0.053}

### CS(=O)(=O)CC[C@H](Cl)c1ccc(Cl)cc1

{"conformer": "1", "shape": "C1-S2-C5-C6 174°; S2-C5-C6-C7 72°; C5-C6-C7-Cl8 180°; C6-C7-C9-C10 67°", "energy_above_the_lowest_ev": 0.000}
{"conformer": "2", "shape": "C1-S2-C5-C6 63°; S2-C5-C6-C7 70°; C5-C6-C7-Cl8 -180°; C6-C7-C9-C10 -108°", "energy_above_the_lowest_ev": 0.022}
{"conformer": "3", "shape": "C1-S2-C5-C6 179°; S2-C5-C6-C7 -79°; C5-C6-C7-Cl8 -63°; C6-C7-C9-C10 -103°", "energy_above_the_lowest_ev": 0.023}
{"conformer": "4", "shape": "C1-S2-C5-C6 96°; S2-C5-C6-C7 -63°; C5-C6-C7-Cl8 -58°; C6-C7-C9-C10 70°", "energy_above_the_lowest_ev": 0.045}
{"conformer": "5", "shape": "C1-S2-C5-C6 -75°; S2-C5-C6-C7 -80°; C5-C6-C7-Cl8 -66°; C6-C7-C9-C10 -106°", "energy_above_the_lowest_ev": 0.051}